## Vibrations (calculated, isolated molecules, harmonic)

### C#Cc1ccccc1S, C8H6S

Frequencies (harmonic, cm-1): 119, 142, 180, 207, 281, 365, 392, 462, 508, 555, 561, 617, 667, 685, 733, 766, 794, 880, 945, 966, 998, 1057, 1099, 1155, 1180, 1221, 1293, 1306, 1469, 1506, 1605, 1638, 2159, 2704, 3183, 3194, 3202, 3214, 3460
Zero-point energy: 67.9 kcal/mol
Entropy at 298.15 K (vibrations below 60 cm^-1 counted as 60): 372.3 J/(mol K)
Rotational constants (GHz): 1.968, 1.383, 0.812

### C=CC(C=C)OC/C=C\C(=O)OC, C10H14O3

Frequencies (harmonic, cm-1): 19, 36, 53, 69, 82, 102, 142, 150, 176, 183, 236, 272, 304, 328, 360, 379, 439, 480, 512, 584, 649, 678, 718, 763, 829, 901, 916, 949, 953, 980, 993, 1016, 1024, 1030, 1045, 1049, 1068, 1106, 1142, 1186, 1204, 1217, 1221, 1255, 1262, 1308, 1314, 1331, 1344, 1386, 1447, 1454, 1466, 1482, 1490, 1496, 1508, 1693, 1693, 1698, 1768, 2966, 3012, 3050, 3065, 3142, 3146, 3151, 3161, 3171, 3176, 3180, 3214, 3236, 3244
Zero-point energy: 139.9 kcal/mol
Entropy at 298.15 K (vibrations below 60 cm^-1 counted as 60): 512.5 J/(mol K)
Rotational constants (GHz): 2.036, 0.287, 0.260

### N#Cc1cccc(Br)c1, C7H4BrN

Frequencies (harmonic, cm-1): 119, 129, 176, 257, 316, 383, 447, 460, 557, 585, 677, 692, 803, 831, 909, 934, 1001, 1014, 1096, 1118, 1188, 1216, 1292, 1335, 1443, 1508, 1611, 1639, 2284, 3201, 3215, 3220, 3222
Zero-point energy: 55.6 kcal/mol
Entropy at 298.15 K (vibrations below 60 cm^-1 counted as 60): 371.6 J/(mol K)
Rotational constants (GHz): 2.516, 0.601, 0.485

### CC(=O)Nc1ccnc([N+](=O)[O-])n1, C6H6N4O3

Frequencies (harmonic, cm-1): 26, 38, 55, 84, 131, 146, 221, 234, 321, 352, 393, 424, 496, 554, 580, 644, 658, 694, 745, 763, 816, 844, 886, 918, 999, 1008, 1018, 1039, 1063, 1117, 1234, 1244, 1274, 1350, 1397, 1404, 1415, 1466, 1484, 1494, 1550, 1614, 1619, 1649, 1787, 3055, 3128, 3180, 3200, 3270, 3610
Zero-point energy: 83.9 kcal/mol
Entropy at 298.15 K (vibrations below 60 cm^-1 counted as 60): 453.7 J/(mol K)
Rotational constants (GHz): 1.976, 0.425, 0.360